Calculated tautomers (isolated molecules, 298.15 K, machine-learned potential, ±3 kJ/mol)

| tautomer A | tautomer B | ΔH (A to B) (kJ/mol) | ΔG (A to B) (kJ/mol) |
| --- | --- | --- | --- |
| CC(O)=NCNS(=O)(=O)c1ccccc1 | CC(=O)NCNS(=O)(=O)c1ccccc1 | -57.9 | -62.1 |
| C=C(O)NCNS(=O)(=O)c1ccccc1 | CC(=O)NCNS(=O)(=O)c1ccccc1 | -115.3 | -118.0 |